Conformers, calculated (gas phase, atoms numbered as in the SMILES, hydrogens last, ±0.1 kcal/mol)

CCO[C@H]1C[C@H]2CCCN[C@@]2(/C=C/Nc2nnn[nH]2)[C@H](C)C1

| conformer | shape | relative energy (kcal/mol) |
| --- | --- | --- |
| 1 | C1-C2-O3-C4 -177°; C2-O3-C4-C5 159°; N10-C11-C12-C13 -21°; C12-C13-N14-C15 13°; C13-N14-C15-N16 -160°; O3 on C4 axial; C7 on C6 axial; N10 on C11 equatorial; C12 on C11 axial; C21 on C20 equatorial; C5 on C6 equatorial; C12 on C11 equatorial; C20 on C11 axial | 0.00 |
| 2 | C1-C2-O3-C4 178°; C2-O3-C4-C5 76°; N10-C11-C12-C13 -105°; C12-C13-N14-C15 -20°; C13-N14-C15-N16 167°; O3 on C4 axial; C7 on C6 axial; N10 on C11 equatorial; C12 on C11 axial; C21 on C20 equatorial; C5 on C6 equatorial; C12 on C11 equatorial; C20 on C11 axial | 1.01 |
| 3 | C1-C2-O3-C4 -173°; C2-O3-C4-C5 166°; N10-C11-C12-C13 27°; C12-C13-N14-C15 -172°; C13-N14-C15-N16 -5°; O3 on C4 equatorial; C7 on C6 equatorial; N10 on C11 axial; C12 on C11 equatorial; C21 on C20 axial; C5 on C6 axial; C12 on C11 axial; C20 on C11 equatorial | 1.42 |
| 4 | C1-C2-O3-C4 -173°; C2-O3-C4-C5 167°; N10-C11-C12-C13 -136°; C12-C13-N14-C15 -174°; C13-N14-C15-N16 -180°; O3 on C4 equatorial; C7 on C6 equatorial; N10 on C11 axial; C12 on C11 equatorial; C21 on C20 axial; C5 on C6 axial; C12 on C11 axial; C20 on C11 equatorial | 1.94 |
| 5 | C1-C2-O3-C4 76°; C2-O3-C4-C5 113°; N10-C11-C12-C13 -109°; C12-C13-N14-C15 166°; C13-N14-C15-N16 178°; O3 on C4 axial; C7 on C6 axial; N10 on C11 equatorial; C12 on C11 axial; C21 on C20 equatorial; C5 on C6 equatorial; C12 on C11 equatorial; C20 on C11 axial | 3.54 |

CCO[C@H]1C[C@H]2CCCN[C@@]2(/C=C/Nc2nnn[nH]2)[C@@H](C)C1

| conformer | shape | relative energy (kcal/mol) |
| --- | --- | --- |
| 1 | C1-C2-O3-C4 174°; C2-O3-C4-C5 -69°; N10-C11-C12-C13 -150°; C12-C13-N14-C15 8°; C13-N14-C15-N16 -154°; O3 on C4 equatorial; C7 on C6 equatorial; N10 on C11 axial; C12 on C11 equatorial; C21 on C20 equatorial; C5 on C6 axial; C12 on C11 axial; C20 on C11 equatorial | 0.00 |
| 2 | C1-C2-O3-C4 171°; C2-O3-C4-C5 -71°; N10-C11-C12-C13 21°; C12-C13-N14-C15 2°; C13-N14-C15-N16 -3°; O3 on C4 equatorial; C7 on C6 equatorial; N10 on C11 axial; C12 on C11 equatorial; C21 on C20 equatorial; C5 on C6 axial; C12 on C11 axial; C20 on C11 equatorial | 0.19 |
| 3 | C1-C2-O3-C4 180°; C2-O3-C4-C5 -64°; N10-C11-C12-C13 -150°; C12-C13-N14-C15 0°; C13-N14-C15-N16 3°; O3 on C4 equatorial; C7 on C6 equatorial; N10 on C11 axial; C12 on C11 equatorial; C21 on C20 equatorial; C5 on C6 axial; C12 on C11 axial; C20 on C11 equatorial | 0.36 |
| 4 | C1-C2-O3-C4 -114°; C2-O3-C4-C5 -66°; N10-C11-C12-C13 21°; C12-C13-N14-C15 166°; C13-N14-C15-N16 172°; O3 on C4 equatorial; C7 on C6 equatorial; N10 on C11 axial; C12 on C11 equatorial; C21 on C20 equatorial; C5 on C6 axial; C12 on C11 axial; C20 on C11 equatorial | 0.44 |
| 5 | C1-C2-O3-C4 -70°; C2-O3-C4-C5 -35°; N10-C11-C12-C13 21°; C12-C13-N14-C15 172°; C13-N14-C15-N16 5°; O3 on C4 equatorial; C7 on C6 equatorial; N10 on C11 axial; C12 on C11 equatorial; C21 on C20 equatorial; C5 on C6 axial; C12 on C11 axial; C20 on C11 equatorial | 1.10 |

CCO[C@H]1C[C@H]2CCCN[C@@]2(/C=C\Nc2nnn[nH]2)[C@H](C)C1

| conformer | shape | relative energy (kcal/mol) |
| --- | --- | --- |
| 1 | C1-C2-O3-C4 174°; C2-O3-C4-C5 70°; N10-C11-C12-C13 -42°; C12-C13-N14-C15 174°; C13-N14-C15-N16 10°; O3 on C4 axial; C7 on C6 axial; N10 on C11 equatorial; C12 on C11 axial; C21 on C20 equatorial; C5 on C6 equatorial; C12 on C11 equatorial; C20 on C11 axial; hydrogen bond N14-H···N10 1.98 Å | 0.00 |
| 2 | C1-C2-O3-C4 -85°; C2-O3-C4-C5 150°; N10-C11-C12-C13 -41°; C12-C13-N14-C15 174°; C13-N14-C15-N16 9°; O3 on C4 axial; C7 on C6 axial; N10 on C11 equatorial; C12 on C11 axial; C21 on C20 equatorial; C5 on C6 equatorial; C12 on C11 equatorial; C20 on C11 axial; hydrogen bond N14-H···N10 1.98 Å | 1.43 |
| 3 | C1-C2-O3-C4 85°; C2-O3-C4-C5 82°; N10-C11-C12-C13 22°; C12-C13-N14-C15 -174°; C13-N14-C15-N16 -6°; hydrogen bond N14-H···N10 1.93 Å | 4.86 |
| 4 | C1-C2-O3-C4 -67°; C2-O3-C4-C5 169°; N10-C11-C12-C13 59°; C12-C13-N14-C15 -38°; C13-N14-C15-N16 -168°; O3 on C4 axial; C7 on C6 axial; N10 on C11 equatorial; C12 on C11 axial; C21 on C20 equatorial; C5 on C6 equatorial; C12 on C11 equatorial; C20 on C11 axial; hydrogen bond N19-H···N10 1.68 Å | 8.20 |
| 5 | C1-C2-O3-C4 -179°; C2-O3-C4-C5 159°; N10-C11-C12-C13 -24°; C12-C13-N14-C15 175°; C13-N14-C15-N16 4°; hydrogen bond N14-H···N10 1.96 Å | 8.29 |

CCO[C@H]1C[C@H](C)C[C@H]2CCN[C@H](F)C[C@@H]21

| conformer | shape | relative energy (kcal/mol) |
| --- | --- | --- |
| 1 | C1-C2-O3-C4 178°; C2-O3-C4-C5 81° | 0.00 |
| 2 | C1-C2-O3-C4 -179°; C2-O3-C4-C5 83° | 0.25 |
| 3 | C1-C2-O3-C4 81°; C2-O3-C4-C5 84° | 1.00 |
| 4 | C1-C2-O3-C4 176°; C2-O3-C4-C5 69° | 1.06 |
| 5 | C1-C2-O3-C4 175°; C2-O3-C4-C5 68° | 1.68 |

CCO[C@H]1C[C@H](C)C[C@H]2CCN[C@@H](F)C[C@H]21

| conformer | shape | relative energy (kcal/mol) |
| --- | --- | --- |
| 1 | C1-C2-O3-C4 -73°; C2-O3-C4-C5 115°; O3 on C4 equatorial; C7 on C6 axial; C10 on C9 equatorial; C15 on C16 axial | 0.00 |
| 2 | C1-C2-O3-C4 180°; C2-O3-C4-C5 82°; O3 on C4 axial; C7 on C6 equatorial; C10 on C9 axial; C15 on C16 equatorial | 1.59 |
| 3 | C1-C2-O3-C4 85°; C2-O3-C4-C5 84°; O3 on C4 axial; C7 on C6 equatorial; C10 on C9 axial; C15 on C16 equatorial | 2.63 |
| 4 | C1-C2-O3-C4 -175°; C2-O3-C4-C5 161° | 4.05 |
| 5 | C1-C2-O3-C4 78°; C2-O3-C4-C5 74° | 5.72 |

CCO[C@H]1C[C@H](C)C[C@@H]2CCN[C@H](F)C[C@H]21

| conformer | shape | relative energy (kcal/mol) |
| --- | --- | --- |
| 1 | C1-C2-O3-C4 174°; C2-O3-C4-C5 74°; O3 on C4 axial; C7 on C6 equatorial; C10 on C9 equatorial; C15 on C16 equatorial | 0.00 |
| 2 | C1-C2-O3-C4 84°; C2-O3-C4-C5 86°; O3 on C4 axial; C7 on C6 equatorial; C10 on C9 equatorial; C15 on C16 equatorial | 1.05 |
| 3 | C1-C2-O3-C4 -71°; C2-O3-C4-C5 111°; O3 on C4 axial; C7 on C6 equatorial; C10 on C9 equatorial; C15 on C16 equatorial | 1.70 |
| 4 | C1-C2-O3-C4 85°; C2-O3-C4-C5 85°; O3 on C4 axial; C7 on C6 equatorial; C10 on C9 equatorial; C15 on C16 equatorial | 2.53 |
| 5 | C1-C2-O3-C4 83°; C2-O3-C4-C5 85°; O3 on C4 axial; C7 on C6 equatorial; C10 on C9 equatorial; C15 on C16 equatorial | 5.43 |